**Electron affinities of radicals (calculated, gas phase, 298.15 K, ±2 kJ/mol)**

radical	anion	electron affinity (kJ/mol)
[NH]C(=O)N1CCN(Br)CC1	[NH-]C(=O)N1CCN(Br)CC1	284